Bonds broken and formed (computed, isolated molecules, 298.15 K, bond dissociation enthalpies in kcal/mol, ±0.5 kcal/mol)

O=C(B(O)O)C1CC1 + S (hydrogen sulfide) → O=C(S)B(O)O + C1CC1 (cyclopropane)
Broken: C-C in O=C(B(O)O)C1CC1 92.0, S-H in S (hydrogen sulfide) 90.9
Formed: C-S in O=C(S)B(O)O 72.3, C-H in C1CC1 (cyclopropane) 108.7
ΔH = 182.9 - 181.0 = 1.9 kcal/mol

CCC1CC(C=O)CO1 + OO (hydrogen peroxide) → CCO (ethanol) + O=CC1COC(O)C1
Broken: C-C in CCC1CC(C=O)CO1 86.2, O-O in OO (hydrogen peroxide) 50.1
Formed: C-O in CCO (ethanol) 93.9, C-O in O=CC1COC(O)C1 99.5
ΔH = 136.3 - 193.4 = -57.1 kcal/mol